**Calculated electron affinities of radicals (isolated molecules, 298.15 K, ±0.03 eV)**

radical                                            anion                                               electron affinity (eV)
CCC([NH])c1cc[nH]n1                                CCC([NH-])c1cc[nH]n1                                0.964
CCC(O)C1C[N]CO1                                    CCC(O)C1C[N-]CO1                                    1.307
CCC(O)c1nc2c([nH]1)NC[C]2S(C)(=O)=O                CCC(O)c1nc2c([nH]1)NC[C-]2S(C)(=O)=O                1.535
CCC(O)c1nc2c([nH]1)[N]CC2S(C)(=O)=O                CCC(O)c1nc2c([nH]1)[N-]CC2S(C)(=O)=O                1.719
CCC([NH])c1cc(N)c([N+](=O)[O-])c(F)c1C             CCC([NH-])c1cc(N)c([N+](=O)[O-])c(F)c1C             1.757
CCC(Cc1ncc(C)c2scnc12)c1cccc([NH])c1               CCC(Cc1ncc(C)c2scnc12)c1cccc([NH-])c1               1.806
CCC(NC)S(=O)(=O)CS(=O)(=O)c1cc(C[NH])no1           CCC(NC)S(=O)(=O)CS(=O)(=O)c1cc(C[NH-])no1           1.851
CC[C](NC)S(=O)(=O)CS(=O)(=O)c1cc(CN)no1            CC[C-](NC)S(=O)(=O)CS(=O)(=O)c1cc(CN)no1            2.030
CCC([O])C1CCC1                                     CCC([O-])C1CCC1                                     2.080
CCC([O])C(C)c1ncc(C)c(O)n1                         CCC([O-])C(C)c1ncc(C)c(O)n1                         2.204
[CH2]S(=O)(=O)C1CNc2[nH]c(C(O)CC)nc21              [CH2-]S(=O)(=O)C1CNc2[nH]c(C(O)CC)nc21              2.289
CCC([O])C1CNCO1                                    CCC([O-])C1CNCO1                                    2.456
CCC(N)c1cc([NH])c([N+](=O)[O-])c(F)c1C             CCC(N)c1cc([NH-])c([N+](=O)[O-])c(F)c1C             2.698
CCC(O)C1=NC2=C([N]1)NCC2S(C)(=O)=O                 CCC(O)c1nc2c([n-]1)NCC2S(C)(=O)=O                   2.713
CCC(Nc1nn[nH]n1)c1ccc2cnnnc2c1C=N[O]               CCC(Nc1nn[nH]n1)c1ccc2cnnnc2c1C=N[O-]               2.714
CCC([N]c1nn[nH]n1)c1ccc2cnnnc2c1C=NO               CCC([N-]c1nn[nH]n1)c1ccc2cnnnc2c1C=NO               2.763
CCC([NH])(Nc1cnc(S(N)(=O)=O)cn1)c1nc(C(C)(C)C)ns1  CCC([NH-])(Nc1cnc(S(N)(=O)=O)cn1)c1nc(C(C)(C)C)ns1  2.771
CCC(N)C1=N[N]C=C1                                  CCC(N)c1cc[n-]n1                                    2.958
CCC([O])c1nc2c([nH]1)NCC2S(C)(=O)=O                CCC([O-])c1nc2c([nH]1)NCC2S(C)(=O)=O                2.973
CCC(NC1=N[N]N=N1)c1ccc2cnnnc2c1C=NO                CCC(Nc1nn[n-]n1)c1ccc2cnnnc2c1C=NO                  3.482
CCC(N)([N]c1cnc(S(N)(=O)=O)cn1)c1nc(C(C)(C)C)ns1   CCC(N)([N-]c1cnc(S(N)(=O)=O)cn1)c1nc(C(C)(C)C)ns1   3.488
CCC(N)(Nc1cnc(S([NH])(=O)=O)cn1)c1nc(C(C)(C)C)ns1  CCC(N)(Nc1cnc(S([NH-])(=O)=O)cn1)c1nc(C(C)(C)C)ns1  3.600
CCC(O)C(C)c1ncc(C)c([O])n1                         CCC(O)C(C)c1ncc(C)c([O-])n1                         3.610
CCC(O)OC1=N[N]N=N1                                 CCC(O)Oc1nn[n-]n1                                   3.934
CCC(NC)S(=O)(=O)[CH]S(=O)(=O)c1cc(CN)no1           CCC(NC)S(=O)(=O)[CH-]S(=O)(=O)c1cc(CN)no1           3.938